## Enthalpies of homolysis (computed, isolated molecules, 298.15 K, ±0.5 kcal/mol)

### ClCC1C=CNC=C1

| bond | radicals formed | enthalpy of homolysis (kcal/mol) |
| --- | --- | --- |
| C-C | [CH2]Cl + [CH]1C=CNC=C1 | 61.4 |
| C-H | ClC[C]1C=CNC=C1 + [H] | 70.7 |
| N-H | ClCC1C=C[N]C=C1 + [H] | 82.8 |
| C-Cl | [Cl] + [CH2]C1C=CNC=C1 | 86.5 |
| C-H | Cl[CH]C1C=CNC=C1 + [H] | 98.1 |
| C-H | ClCC1C=[C]NC=C1 + [H] | 112.1 |
| C-H | ClCC1[C]=CNC=C1 + [H] | 113.9 |

### C=Cc1cccc(C=CCC)c1

| bond | radicals formed | enthalpy of homolysis (kcal/mol) |
| --- | --- | --- |
| C-C | [CH2]C=Cc1cccc(C=C)c1 + [CH3] | 70.5 |
| C-H | C=Cc1cccc(C=C[CH]C)c1 + [H] | 79.7 |
| C-C | [CH]=Cc1cccc(C=C)c1 + [CH2]C | 100.3 |
| C-H | [CH2]CC=Cc1cccc(C=C)c1 + [H] | 101.6 |
| C-H | C=[C]c1cccc(C=CCC)c1 + [H] | 103.1 |
| C-H | C=Cc1cccc([C]=CCC)c1 + [H] | 103.5 |
| C-H | C=Cc1cccc(C=[C]CC)c1 + [H] | 107.8 |
| C-H | [CH]=Cc1cccc(C=CCC)c1 + [H] | 110.9 |
| C-H | C=Cc1[c]c(C=CCC)ccc1 + [H] | 112.2 |
| C-H | C=Cc1cc[c]c(C=CCC)c1 + [H] | 112.3 |
| C-H | C=Cc1c[c]cc(C=CCC)c1 + [H] | 112.5 |
| C-H | C=Cc1[c]ccc(C=CCC)c1 + [H] | 112.5 |
| C-C | [CH]=C + CCC=Cc1c[c]ccc1 | 115.7 |
| C-C | C=Cc1c[c]ccc1 + [CH]=CCC | 116.9 |